Enthalpies of isomers (calculated, isolated molecules, 298.15 K):

**C5H7N3O2 (±1.9 kJ/mol)**

isomer	relative enthalpy (kJ/mol)
Cn1ncc(C(=O)O)c1N	0.0
CNc1cc(C(=O)O)[nH]n1	37.9
COc1[nH]ncc1C(N)=O	81.5
O=Cc1[nH]nnc1CCO	157.6
OC/C(=N/O)c1ncc[nH]1	176.6
COc1cnc(OC)nn1	204.0
NCc1cnoc1/C=N/O	342.4

**C7H5NS (±1.7 kJ/mol)**

isomer	relative enthalpy (kJ/mol)
c1ccc2scnc2c1	0.0
c1cnc2ccsc2c1	21.9
c1cc2ccsc2cn1	26.4
c1cnc2cscc2c1	61.0
C=CC#Cc1nccs1	251.2

**C7H8N2 (±1.7 kJ/mol)**

isomer	relative enthalpy (kJ/mol)
C=Cc1cccc(N)n1	0.0
C=Cc1c[nH]c(C=C)n1	69.4
C#Cc1c[nH]c(CC)n1	132.8
C#Cc1nc(CC)c[nH]1	138.1

**C19H27NO2S (±1.4 kJ/mol)**

isomer	relative enthalpy (kJ/mol)
O=S(=O)(c1ccccc1)[C@H]1[C@H]2CCC[C@H]2C[C@H]2NCCCC[C@@H]12	0.0
O=S(=O)(c1ccccc1)[C@H]1[C@H]2CCC[C@@H]2C[C@@H]2NCCCC[C@H]12	3.4
O=S(=O)(c1ccccc1)[C@H]1[C@H]2CCC[C@H]2C[C@@H]2NCCCC[C@H]12	4.2
O=S(=O)(c1ccccc1)[C@H]1[C@H]2CCC[C@@H]2C[C@H]2NCCCC[C@@H]12	27.9

**C9H15F3O (±1 kJ/mol)**

isomer	relative enthalpy (kJ/mol)
CC[C@@H]1CC[C@@H](OC(F)(F)F)CC1	0.0
CC[C@@H]1CC[C@H](OC(F)(F)F)CC1	1.3

**C8H16OS (±0.8 kJ/mol)**

isomer	relative enthalpy (kJ/mol)
CC(C)[C@H]1CCC[C@@H](S)O1	0.0
CC(C)[C@H]1CCC[C@H](S)O1	3.9

**C5H11NOS (±0.8 kJ/mol)**

isomer	relative enthalpy (kJ/mol)
C[C@H]1N[C@@H](O)CCS1	0.0
C[C@H]1N[C@H](O)CCS1	3.6

**C7H15NO2S2 (±2 kJ/mol)**

isomer	relative enthalpy (kJ/mol)
CC(C)[C@H]1CC[C@@H](S(N)(=O)=O)S1	0.0
NS(=O)(=O)[C@H]1CCC[C@H](S)CC1	20.4